Conformers (computed, gas phase, atoms numbered as in the SMILES, hydrogens last, ±0.004 eV)

C#CCC(C)(C)[C@@H](C)OCCc1nnn[nH]1

{"conformer": "1", "shape": "C2-C3-C4-C5 -157°; C3-C4-C7-C8 -173°; C4-C7-O9-C10 175°; C7-O9-C10-C11 -161°; O9-C10-C11-C12 68°", "energy_above_the_lowest_ev": 0.000}
{"conformer": "2", "shape": "C2-C3-C4-C5 -157°; C3-C4-C7-C8 -174°; C4-C7-O9-C10 175°; C7-O9-C10-C11 -165°; O9-C10-C11-C12 69°", "energy_above_the_lowest_ev": 0.000}
{"conformer": "3", "shape": "C2-C3-C4-C5 59°; C3-C4-C7-C8 174°; C4-C7-O9-C10 150°; C7-O9-C10-C11 175°; O9-C10-C11-C12 -64°; hydrogen bond N16-H···O9 2.24 Å", "energy_above_the_lowest_ev": 0.011}
{"conformer": "4", "shape": "C2-C3-C4-C5 176°; C3-C4-C7-C8 53°; C4-C7-O9-C10 146°; C7-O9-C10-C11 172°; O9-C10-C11-C12 61°; hydrogen bond N16-H···O9 2.23 Å", "energy_above_the_lowest_ev": 0.012}
{"conformer": "5", "shape": "C2-C3-C4-C5 73°; C3-C4-C7-C8 -171°; C4-C7-O9-C10 157°; C7-O9-C10-C11 -169°; O9-C10-C11-C12 65°", "energy_above_the_lowest_ev": 0.033}

C#CCC(C)(C)[C@@H](OCC)[C@@H]1N[C@]1(O)Br

{"conformer": "1", "shape": "C2-C3-C4-C5 -176°; C3-C4-C7-O8 66°; C4-C7-O8-C9 -146°; C7-O8-C9-C10 84°; C4-C7-C11-N12 169°", "energy_above_the_lowest_ev": 0.000}
{"conformer": "2", "shape": "C2-C3-C4-C5 -61°; C3-C4-C7-O8 63°; C4-C7-O8-C9 -142°; C7-O8-C9-C10 179°; C4-C7-C11-N12 169°", "energy_above_the_lowest_ev": 0.009}
{"conformer": "3", "shape": "C2-C3-C4-C5 49°; C3-C4-C7-O8 -50°; C4-C7-O8-C9 -139°; C7-O8-C9-C10 179°; C4-C7-C11-N12 168°", "energy_above_the_lowest_ev": 0.021}
{"conformer": "4", "shape": "C2-C3-C4-C5 50°; C3-C4-C7-O8 -49°; C4-C7-O8-C9 -138°; C7-O8-C9-C10 -180°; C4-C7-C11-N12 168°", "energy_above_the_lowest_ev": 0.027}
{"conformer": "5", "shape": "C2-C3-C4-C5 -62°; C3-C4-C7-O8 64°; C4-C7-O8-C9 -145°; C7-O8-C9-C10 82°; C4-C7-C11-N12 169°", "energy_above_the_lowest_ev": 0.039}

C#CCC(C)(C)[C@@H](OCC)[C@H]1N[C@]1(O)Br

{"conformer": "1", "shape": "C2-C3-C4-C5 -177°; C3-C4-C7-O8 -177°; C4-C7-O8-C9 -162°; C7-O8-C9-C10 73°; C4-C7-C11-N12 76°", "energy_above_the_lowest_ev": 0.000}
{"conformer": "2", "shape": "C2-C3-C4-C5 60°; C3-C4-C7-O8 -58°; C4-C7-O8-C9 -163°; C7-O8-C9-C10 174°; C4-C7-C11-N12 75°", "energy_above_the_lowest_ev": 0.053}
{"conformer": "3", "shape": "C2-C3-C4-C5 -44°; C3-C4-C7-O8 174°; C4-C7-O8-C9 -114°; C7-O8-C9-C10 -77°; C4-C7-C11-N12 -166°; hydrogen bond O14-H···O8 1.85 Å", "energy_above_the_lowest_ev": 0.053}
{"conformer": "4", "shape": "C2-C3-C4-C5 60°; C3-C4-C7-O8 -61°; C4-C7-O8-C9 -117°; C7-O8-C9-C10 -177°; C4-C7-C11-N12 -165°; hydrogen bond O14-H···O8 1.84 Å", "energy_above_the_lowest_ev": 0.062}
{"conformer": "5", "shape": "C2-C3-C4-C5 169°; C3-C4-C7-O8 -56°; C4-C7-O8-C9 -165°; C7-O8-C9-C10 174°; C4-C7-C11-N12 75°", "energy_above_the_lowest_ev": 0.072}

C#CCC(C)(C)[C@@]1(/C=N/O)CN[C@@](F)(CC(C)(C)C)[C@@H](P(C)C)C1

{"conformer": "1", "shape": "C2-C3-C4-C5 59°; C3-C4-C7-C8 -58°; C4-C7-C8-N9 111°; C8-N9-O10-H35 -180°; N12-C13-C15-C16 -48°; C4 on C7 equatorial; C8 on C7 axial; F14 on C13 equatorial; C15 on C13 axial; P21 on C20 equatorial", "energy_above_the_lowest_ev": 0.000}
{"conformer": "2", "shape": "C2-C3-C4-C5 179°; C3-C4-C7-C8 79°; C4-C7-C8-N9 108°; C8-N9-O10-H35 -180°; N12-C13-C15-C16 -48°; C4 on C7 equatorial; C8 on C7 axial; F14 on C13 equatorial; C15 on C13 axial; P21 on C20 equatorial", "energy_above_the_lowest_ev": 0.008}
{"conformer": "3", "shape": "C2-C3-C4-C5 -58°; C3-C4-C7-C8 -69°; C4-C7-C8-N9 127°; C8-N9-O10-H35 179°; N12-C13-C15-C16 -50°; C4 on C7 equatorial; C8 on C7 axial; F14 on C13 equatorial; C15 on C13 axial; P21 on C20 equatorial; hydrogen bond N12-H···N9 2.30 Å", "energy_above_the_lowest_ev": 0.063}
{"conformer": "4", "shape": "C2-C3-C4-C5 47°; C3-C4-C7-C8 49°; C4-C7-C8-N9 104°; C8-N9-O10-H35 -179°; N12-C13-C15-C16 -49°; C4 on C7 equatorial; C8 on C7 axial; F14 on C13 equatorial; C15 on C13 axial; P21 on C20 equatorial", "energy_above_the_lowest_ev": 0.082}
{"conformer": "5", "shape": "C2-C3-C4-C5 -158°; C3-C4-C7-C8 71°; C4-C7-C8-N9 -101°; C8-N9-O10-H35 179°; N12-C13-C15-C16 -51°", "energy_above_the_lowest_ev": 0.093}